# Proton affinities of NCC(O)CBr (computed, isolated molecules, 298.15 K, machine-learned potential, ±0.4 kcal/mol)

| ion formed | atom | proton affinity (kcal/mol) |
| --- | --- | --- |
| [NH3+]CC(O)CBr | N | 220.9 |